## Isomers, computed (isolated molecules, 298.15 K, ±0.2 kcal/mol)

### C9H7N3O

isomer: relative enthalpy (kcal/mol)
O/N=C/c1ccc2ncncc2c1: 0.0
O/N=C\c1ccc2ncncc2c1: 2.5

### C6H13NOS2

CN[C@H]1CC[C@](O)(S)SC1: 0.0
CN[C@H]1CC[C@@](O)(S)SC1: 1.0

### C6H11Cl2N

CN(/C=C/CCl)CCCl: 0.0
CN(/C=C\CCl)CCCl: 3.9

### C12H16

CC/C=C/CCc1ccccc1: 0.0
CC/C=C\CCc1ccccc1: 0.1

### C6H10O4S

COC(=O)[C@H]1C[C@@H]1S(C)(=O)=O: 0.0
COC(=O)[C@H]1C[C@H]1S(C)(=O)=O: 3.0

### C16H28FNO2SSi

CC(=O)[C@H]1CCS[C@]2(NO[Si](C)(C)C)C[C@@H]3[C@]12CC[C@@]3(C)F: 0.0
CC(=O)[C@H]1CCS[C@]2(NO[Si](C)(C)C)C[C@H]3[C@@]12CC[C@@]3(C)F: 12.2

### C12H13FS

C=C[C@H](S/C=C\CF)c1ccccc1: 0.0
C=C[C@H](S/C=C/CF)c1ccccc1: 0.1

### C13H23NO3

CCO[C@]12CCN[C@@]1(C=O)CO[C@H]2C(C)(C)C: 0.0
CCO[C@]12CCN[C@@]1(C=O)CO[C@@H]2C(C)(C)C: 0.2
CCO[C@]12CCN[C@]1(C=O)CO[C@@H]2C(C)(C)C: 15.3
CCO[C@]12CCN[C@]1(C=O)CO[C@H]2C(C)(C)C: 17.4